Reaction energies (calculated, isolated molecules, 298.15 K, machine-learned potential, ±0.8 kcal/mol)

reaction	type	ΔH (kcal/mol)	Gibbs energy of reaction (kcal/mol)
CC(C)c1ccc(P(C)(C)=O)cc1 + chlorine, ClCl = CC(C)(Cl)c1ccc(P(C)(C)=O)cc1 + hydrogen chloride, Cl	chlorination of a saturated carbon	-30.9	-29.5
CC(C)c1ccc(P(C)(C)=O)cc1 + chlorine, ClCl = CC(C)c1ccc(P(C)(=O)CCl)cc1 + hydrogen chloride, Cl	chlorination of a saturated carbon	-24.5	-23.8
CC(C)c1ccc(P(C)(C)=O)cc1 + nitric acid, O[N+](=O)[O-] = CC(C)c1ccc(P(C)(C)=O)c([N+](=O)[O-])c1 + water, O	nitration of the aromatic ring with nitric acid	-27.5	-25.6
CC(C)c1ccc(P(C)(C)=O)cc1 + nitric acid, O[N+](=O)[O-] = CC(C)c1ccc(P(C)(C)=O)cc1[N+](=O)[O-] + water, O	nitration of the aromatic ring with nitric acid	-27.2	-25.5
CC(C)c1ccc(P(C)(C)=O)cc1 + chlorine, ClCl = CC(C)c1ccc(P(C)(C)=O)cc1Cl + hydrogen chloride, Cl	chlorination of the aromatic ring	-29.2	-28.3
CC(C)c1ccc(P(C)(C)=O)cc1 + chlorine, ClCl = CC(C)c1ccc(P(C)(C)=O)c(Cl)c1 + hydrogen chloride, Cl	chlorination of the aromatic ring	-29.2	-28.3
CC(C)c1ccc(P(C)(C)=O)cc1 + methane, C = propane, CCC + Cc1ccc(P(C)(C)=O)cc1	exchange of groups with methane	3.8	1.2
CC(C)c1ccc(P(C)(C)=O)cc1 + methane, C = ethane, CC + CCc1ccc(P(C)(C)=O)cc1	exchange of groups with methane	3.8	2.5
CC(C)c1ccc(S)cc1 + methane, C = ethane, CC + CCc1ccc(S)cc1	exchange of groups with methane	3.8	2.6
CC(C)c1ccc(S)cc1 + methane, C = propane, CCC + Cc1ccc(S)cc1	exchange of groups with methane	3.8	1.4
CC(C)c1ccc(S)cc1 + chlorine, ClCl = CC(C)c1ccc(S)c(Cl)c1 + hydrogen chloride, Cl	chlorination of the aromatic ring	-29.7	-28.8
CC(C)c1ccc(S)cc1 + nitric acid, O[N+](=O)[O-] = CC(C)c1ccc(S)cc1[N+](=O)[O-] + water, O	nitration of the aromatic ring with nitric acid	-27.2	-25.3
CC(C)c1ccc(S)cc1 + nitric acid, O[N+](=O)[O-] = CC(C)c1ccc(S)c([N+](=O)[O-])c1 + water, O	nitration of the aromatic ring with nitric acid	-28.0	-25.7
CC(C)c1ccc(S)cc1 + chlorine, ClCl = CC(CCl)c1ccc(S)cc1 + hydrogen chloride, Cl	chlorination of a saturated carbon	-28.8	-28.2
CC(C)c1ccc(S)cc1 + chlorine, ClCl = CC(C)c1ccc(S)cc1Cl + hydrogen chloride, Cl	chlorination of the aromatic ring	-28.8	-28.0
CC(C)c1ccc(S)cc1 + chlorine, ClCl = CC(C)(Cl)c1ccc(S)cc1 + hydrogen chloride, Cl	chlorination of a saturated carbon	-31.2	-29.9